## Geometry and vibrations (calculated, isolated molecules, Å, at the energy minimum)

### c1cc2c(CCCc3ccc4cncnc4n3)nncc2nn1, C16H13N7

Frequencies (harmonic, cm-1): 16, 32, 46, 59, 67, 119, 144, 174, 182, 210, 239, 273, 301, 326, 385, 389, 417, 440, 449, 464, 472, 503, 504, 526, 556, 561, 587, 622, 638, 674, 698, 711, 732, 801, 811, 821, 841, 843, 854, 864, 879, 924, 936, 947, 949, 957, 967, 994, 994, 1001, 1011, 1053, 1060, 1074, 1108, 1111, 1136, 1150, 1184, 1202, 1209, 1217, 1238, 1278, 1287, 1294, 1312, 1317, 1353, 1373, 1382, 1386, 1402, 1408, 1411, 1427, 1441, 1467, 1485, 1487, 1491, 1504, 1512, 1571, 1593, 1622, 1636, 1642, 1656, 3029, 3047, 3057, 3079, 3100, 3114, 3150, 3183, 3186, 3196, 3203, 3206, 3218
Zero-point energy: 173.2 kcal/mol
Entropy at 298.15 K (vibrations below 60 cm^-1 counted as 60): 554.4 J/(mol K)
Rotational constants (GHz): 0.370, 0.334, 0.240

36
C16H13N7
C -0.07 1.72 -0.50
H 2.66 3.73 -0.61
H 2.13 2.94 1.80
C 0.47 2.38 -2.60
N 1.24 -1.15 -2.74
N 0.18 -1.37 -3.48
C -1.15 -2.28 1.49
C 0.05 -1.90 0.68
H -1.79 -1.90 -3.60
C 1.02 2.45 0.00
H 0.66 1.54 3.24
H 0.27 2.35 -3.66
H -2.29 0.72 2.84
H -0.92 -0.27 3.31
C 2.28 -1.07 -0.59
H -0.78 -2.64 2.45
N -0.34 1.69 -1.83
C -0.98 -1.77 -2.91
C -2.12 -1.11 1.73
C -1.49 0.07 2.45
H -1.68 -3.10 1.00
C 1.80 3.15 -0.94
H -2.95 -1.49 2.33
C 1.14 -1.35 -1.40
C -1.14 -1.99 -1.56
N -0.88 0.98 0.30
N 1.15 -1.64 1.35
C -0.60 0.93 1.58
H -2.09 -2.30 -1.16
N 1.54 3.13 -2.23
C 1.29 2.40 1.39
C 0.48 1.64 2.18
C -0.02 -1.77 -0.75
H 3.19 -0.73 -1.06
H -2.54 -0.77 0.78
N 2.28 -1.21 0.71

### c1cc2c(Cc3cn[nH]n3)cc3c(c2cn1)CCC3, C15H14N4

Frequencies (harmonic, cm-1): 24, 37, 46, 103, 116, 149, 187, 217, 230, 246, 288, 333, 349, 430, 433, 473, 499, 520, 527, 561, 606, 641, 656, 679, 713, 720, 748, 760, 800, 815, 847, 862, 868, 894, 913, 928, 944, 949, 971, 990, 993, 1023, 1026, 1060, 1073, 1076, 1106, 1156, 1158, 1179, 1199, 1199, 1218, 1241, 1244, 1248, 1255, 1298, 1312, 1320, 1330, 1346, 1362, 1382, 1406, 1422, 1427, 1463, 1476, 1486, 1489, 1490, 1494, 1511, 1534, 1568, 1614, 1638, 1664, 3027, 3030, 3052, 3059, 3088, 3090, 3099, 3119, 3156, 3160, 3183, 3205, 3274, 3684
Zero-point energy: 168.4 kcal/mol
Entropy at 298.15 K (vibrations below 60 cm^-1 counted as 60): 505.3 J/(mol K)
Rotational constants (GHz): 0.629, 0.272, 0.213

33
C15H14N4
C -3.09 1.33 0.71
H -4.44 1.37 3.43
C -0.62 -0.69 -1.34
H -2.83 -1.50 -0.32
C 1.16 -0.36 3.13
N -3.96 1.13 2.59
H 3.52 0.33 1.01
C 1.10 -0.19 -3.26
C 2.53 0.07 1.37
N -3.77 2.02 1.63
C -0.85 -0.79 0.01
H -0.88 -0.86 2.78
C -2.91 0.02 1.17
H 0.37 0.32 -3.89
C 0.22 -0.53 0.92
H 1.27 -1.18 -3.69
C 0.66 -0.32 -1.83
H 3.14 0.34 -3.92
C -2.22 -1.14 0.52
H -1.42 -0.89 -2.04
N -3.47 -0.08 2.38
H -2.77 1.79 -0.21
H 2.21 1.66 -3.20
C 1.50 -0.17 0.43
H 3.51 1.11 -1.29
H -2.17 -1.95 1.25
H 3.62 -0.59 -1.73
H 1.06 -0.42 4.21
C 0.08 -0.61 2.33
C 1.69 -0.06 -0.97
N 2.39 -0.02 2.67
C 2.43 0.59 -3.13
C 2.95 0.27 -1.72

### c1cc2c(NC[C@H]3CCCc4scnc43)ccnc2cn1, C16H16N4S

Frequencies (harmonic, cm-1): 24, 27, 50, 75, 115, 145, 166, 181, 193, 205, 218, 268, 306, 325, 355, 420, 425, 450, 484, 487, 491, 522, 532, 544, 568, 606, 625, 633, 674, 680, 714, 728, 788, 806, 814, 826, 831, 835, 847, 862, 893, 904, 916, 952, 963, 977, 982, 989, 1036, 1060, 1068, 1099, 1109, 1124, 1129, 1158, 1177, 1189, 1221, 1229, 1229, 1250, 1267, 1278, 1287, 1306, 1311, 1326, 1372, 1375, 1381, 1382, 1390, 1400, 1410, 1421, 1461, 1466, 1477, 1487, 1494, 1502, 1512, 1522, 1570, 1588, 1614, 1638, 1658, 2968, 3014, 3024, 3033, 3039, 3052, 3083, 3086, 3097, 3156, 3174, 3177, 3195, 3212, 3231, 3523
Zero-point energy: 187.9 kcal/mol
Entropy at 298.15 K (vibrations below 60 cm^-1 counted as 60): 545.6 J/(mol K)
Rotational constants (GHz): 0.593, 0.148, 0.124

37
C16H16N4S
C 0.73 3.03 3.46
H 2.09 1.33 -1.92
N 1.79 3.87 3.58
H -2.07 -0.23 -1.16
H -1.27 -4.51 -1.68
C -1.70 -3.16 -0.08
N 0.12 0.79 -0.13
H -3.39 -2.37 -2.15
C 1.19 1.63 0.01
C 2.45 3.25 1.34
H 0.08 2.98 4.31
H -0.39 -2.26 -2.68
H 3.45 4.64 2.63
S -1.70 -3.85 1.49
H -1.06 -2.21 3.20
C -1.34 -1.85 -0.00
C 2.13 1.85 -0.97
C 2.60 3.97 2.55
C -2.44 -2.84 -2.40
H -0.25 0.41 0.73
C 0.06 -0.14 -1.23
C 3.19 2.76 -0.75
H -2.56 -3.33 -3.37
C 1.35 2.37 1.23
C -1.22 -2.34 2.14
C 0.48 2.28 2.34
C -1.35 -1.77 -2.49
H -1.54 -1.10 -3.33
N -1.07 -1.39 1.27
N 3.37 3.45 0.36
H -0.39 1.64 2.32
C -1.24 -0.95 -1.20
H 0.10 0.41 -2.17
H 3.92 2.91 -1.53
H -2.95 -4.54 -1.15
C -2.09 -3.88 -1.34
H 0.92 -0.83 -1.22